**Computed bonds broken and formed (gas phase, 298.15 K, bond dissociation enthalpies in kJ/mol, ±3 kJ/mol)**

O=C(Cc1ccccc1)OCC(F)(F)F + CCl -> C + O=C(Cc1ccc(Cl)cc1)OCC(F)(F)F: ΔH -21.2 kJ/mol
  broken: H-C in O=C(Cc1ccccc1)OCC(F)(F)F 472.9, C-Cl in CCl 349.7
  formed: H-C in C 438.0, C-Cl in O=C(Cc1ccc(Cl)cc1)OCC(F)(F)F 405.8

O=C(Cc1ccccc1)OCF + F -> FCF + O=C(O)Cc1ccccc1: ΔH 5.3 kJ/mol
  broken: C-O in O=C(Cc1ccccc1)OCF 392.1, F-H in F 570.3
  formed: C-F in FCF 500.5, O-H in O=C(O)Cc1ccccc1 456.6

O=C(Cc1ccccc1)OC[N+](=O)[O-] + F -> O=C(CF)OC[N+](=O)[O-] + c1ccccc1: ΔH 78.0 kJ/mol
  broken: C-C in O=C(Cc1ccccc1)OC[N+](=O)[O-] 411.3, F-H in F 570.3
  formed: C-F in O=C(CF)OC[N+](=O)[O-] 432.6, C-H in c1ccccc1 471.0